Computed geometry and vibrations of Cc1ccc(COC(=O)OCC#N)cc1, C11H11NO3 (isolated molecules, Å, at the energy minimum)

Harmonic vibrations (cm^-1): 18, 24, 31, 40, 64, 91, 118, 196, 223, 255, 293, 333, 338, 371, 398, 413, 469, 474, 570, 646, 651, 698, 722, 768, 804, 828, 856, 863, 904, 929, 969, 989, 990, 1004, 1029, 1043, 1055, 1065, 1133, 1156, 1204, 1239, 1252, 1285, 1309, 1321, 1332, 1357, 1402, 1418, 1425, 1447, 1478, 1497, 1500, 1502, 1558, 1626, 1666, 1810, 2303, 3040, 3095, 3098, 3107, 3130, 3157, 3161, 3169, 3176, 3185, 3199
Zero-point energy: 534 kJ/mol
Entropy at 298.15 K (vibrations below 60 cm^-1 counted as 60): 509.0 J/(mol K)
Rotational constants (GHz): 1.613, 0.253, 0.243

26
Cc1ccc(COC(=O)OCC#N)cc1 C11H11NO3
C -3.879 1.959 0.488
C -2.586 1.433 -0.068
C -1.564 2.307 -0.441
C -0.376 1.826 -0.975
C -0.180 0.456 -1.145
C 1.116 -0.054 -1.694
O 2.155 -0.053 -0.680
C 2.142 -1.103 0.122
O 1.426 -2.065 0.059
O 3.096 -0.916 1.055
C 3.226 -2.000 1.964
C 3.994 -3.106 1.378
N 4.617 -3.973 0.937
C -1.195 -0.422 -0.773
C -2.384 0.065 -0.242
H -3.710 2.841 1.104
H -4.379 1.207 1.095
H -4.559 2.244 -0.316
H -1.701 3.373 -0.312
H 0.408 2.517 -1.257
H 1.511 0.608 -2.460
H 1.016 -1.061 -2.088
H 2.249 -2.366 2.270
H 3.764 -1.604 2.820
H -1.044 -1.486 -0.887
H -3.164 -0.628 0.046